Geometry and vibrations, calculated (isolated molecules, Å, at the energy minimum):

C=CC[C@@](C)(C(C)=O)[C@H]1CCCCC[C@@]1(C=C)C(=O)O, C17H26O3

Frequencies (harmonic, cm-1): 53, 58, 78, 86, 94, 107, 126, 134, 151, 172, 182, 183, 205, 230, 242, 253, 267, 290, 312, 320, 327, 340, 352, 380, 382, 388, 445, 450, 477, 496, 532, 559, 572, 586, 594, 620, 655, 684, 704, 759, 778, 802, 815, 849, 872, 908, 912, 926, 932, 944, 958, 968, 972, 981, 1010, 1016, 1024, 1041, 1052, 1071, 1080, 1098, 1104, 1124, 1131, 1141, 1157, 1177, 1188, 1206, 1229, 1248, 1251, 1279, 1299, 1304, 1323, 1329, 1334, 1346, 1363, 1368, 1378, 1387, 1390, 1396, 1401, 1410, 1416, 1429, 1457, 1459, 1468, 1473, 1484, 1486, 1492, 1497, 1504, 1507, 1514, 1516, 1676, 1688, 1746, 1798, 2995, 3019, 3030, 3031, 3035, 3048, 3053, 3060, 3061, 3067, 3073, 3074, 3076, 3088, 3116, 3124, 3134, 3139, 3141, 3161, 3163, 3167, 3176, 3232, 3233, 3763
Zero-point energy: 1059 kJ/mol
Entropy at 298.15 K (vibrations below 60 cm^-1 counted as 60): 611.2 J/(mol K)
Rotational constants (GHz): 0.441, 0.328, 0.258

46
C=CC[C@@](C)(C(C)=O)[C@H]1CCCCC[C@@]1(C=C)C(=O)O C17H26O3
H -0.622 3.992 -1.689
H -0.081 -0.215 -2.107
C -1.393 1.993 1.072
H -2.507 2.999 -0.463
H -2.270 2.052 1.719
H 3.465 -1.143 -3.647
C 1.301 -1.046 1.777
C -1.391 -0.256 1.942
H -1.626 1.609 -2.122
H -0.834 0.167 2.768
H -2.250 -1.730 3.160
H 2.817 0.029 -0.186
C 0.951 -0.999 0.278
H -0.053 -2.176 -1.236
C 0.233 -2.263 -0.192
H 0.802 1.083 0.478
H -0.675 -2.444 0.375
O 1.609 -0.033 2.371
C -1.526 3.079 0.009
C 3.321 -0.757 -2.649
O -2.291 -0.856 -1.068
H 3.005 -1.647 0.268
C 2.568 -1.402 -1.759
C -2.351 0.044 -0.268
C 0.194 0.328 -0.023
C -2.178 -1.307 2.168
H 1.272 0.835 -1.779
C 0.229 0.652 -1.524
H 0.534 3.169 -0.666
H 3.811 0.176 -2.401
H 0.882 -3.134 -0.091
C -1.224 0.510 0.637
O -3.506 0.706 -0.044
C -0.472 3.091 -1.092
H 2.023 -3.069 1.924
C -0.571 1.865 -1.996
H 2.101 -2.335 -2.051
H 0.378 -2.839 2.492
H -2.768 -1.774 1.389
H -0.525 2.205 1.700
H -0.211 2.113 -2.996
H -1.514 4.036 0.535
C 2.393 -0.966 -0.335
C 1.368 -2.386 2.466
H -4.160 0.290 -0.620
H 1.741 -2.244 3.476

C=CC[C@@](C)(C(C)=O)[C@H]1CCCCC[C@]1(C=C)C(=O)O, C17H26O3

Frequencies (harmonic, cm-1): 30, 61, 78, 84, 90, 103, 125, 130, 146, 158, 187, 193, 212, 226, 236, 265, 283, 288, 314, 318, 322, 338, 350, 377, 387, 410, 420, 434, 456, 506, 530, 568, 574, 596, 601, 647, 663, 699, 718, 740, 767, 793, 827, 857, 871, 885, 923, 934, 936, 941, 947, 967, 979, 984, 987, 1014, 1024, 1026, 1048, 1065, 1077, 1085, 1103, 1115, 1128, 1138, 1144, 1167, 1191, 1203, 1229, 1242, 1247, 1268, 1292, 1303, 1318, 1323, 1330, 1340, 1348, 1367, 1370, 1380, 1388, 1390, 1391, 1402, 1410, 1424, 1456, 1461, 1471, 1480, 1486, 1487, 1493, 1499, 1508, 1510, 1520, 1526, 1682, 1689, 1752, 1807, 3012, 3022, 3041, 3043, 3046, 3047, 3052, 3057, 3064, 3068, 3075, 3096, 3097, 3099, 3110, 3116, 3131, 3136, 3140, 3149, 3149, 3159, 3160, 3236, 3241, 3748
Zero-point energy: 1058 kJ/mol
Entropy at 298.15 K (vibrations below 60 cm^-1 counted as 60): 612.3 J/(mol K)
Rotational constants (GHz): 0.466, 0.315, 0.253

46
C=CC[C@@](C)(C(C)=O)[C@H]1CCCCC[C@]1(C=C)C(=O)O C17H26O3
C -0.319 1.008 2.005
H -0.242 -3.307 -0.121
H 1.910 4.015 -1.062
C 1.446 -1.178 0.524
C 1.757 4.205 -0.007
C -0.740 1.956 -0.335
H 0.576 -0.132 -1.128
H 2.718 -0.765 -1.149
H 1.063 -2.055 1.049
C -1.984 -0.623 -1.166
H -0.287 1.995 2.463
C 1.940 -2.759 -1.424
C 2.453 -1.630 -0.534
H -2.236 3.453 -0.463
H 2.239 1.230 1.091
O -2.804 0.258 -0.550
C -1.578 -1.667 1.097
C -0.559 -2.619 -0.908
H -3.630 -1.841 0.598
H 1.949 -3.689 -0.845
H 0.338 -3.403 -2.674
O -0.578 1.950 -1.538
H 1.775 5.234 0.324
C 0.141 1.054 0.551
O -2.065 -0.836 -2.346
H 2.641 -2.905 -2.248
C -0.974 -1.277 -0.232
H -1.473 -3.042 -1.322
C 1.532 1.759 0.453
H 1.964 -0.599 1.284
C 0.292 -0.358 -0.099
C -1.705 2.912 0.314
C -2.854 -1.960 1.341
H 0.339 0.357 2.584
H -0.857 -1.821 1.892
H -1.153 3.621 0.932
H 3.373 -1.960 -0.048
H 1.395 3.436 1.897
C 0.529 -2.578 -1.985
H -2.405 2.380 0.954
H 1.877 1.670 -0.579
C 1.547 3.205 0.848
H -1.333 0.627 2.097
H -3.155 -2.323 2.313
H 0.449 -1.670 -2.583
H -3.311 0.672 -1.262

C=CCC(C)(C)[C@@H](CC)[C@@]1(C(F)F)ONC[C@@H]1N, C13H24F2N2O

Frequencies (harmonic, cm-1): 41, 52, 73, 92, 107, 109, 134, 160, 172, 191, 213, 214, 232, 242, 261, 294, 299, 310, 326, 338, 340, 348, 379, 404, 416, 439, 461, 474, 506, 536, 570, 618, 636, 687, 700, 773, 783, 814, 870, 880, 906, 913, 924, 939, 950, 959, 973, 994, 1008, 1026, 1028, 1041, 1056, 1068, 1075, 1080, 1108, 1116, 1127, 1133, 1157, 1158, 1201, 1218, 1229, 1250, 1258, 1276, 1293, 1314, 1319, 1323, 1330, 1347, 1357, 1380, 1392, 1403, 1409, 1413, 1420, 1431, 1445, 1459, 1461, 1482, 1496, 1498, 1503, 1516, 1519, 1521, 1528, 1548, 1665, 1691, 3017, 3029, 3034, 3036, 3041, 3049, 3064, 3075, 3088, 3098, 3099, 3104, 3110, 3124, 3124, 3132, 3138, 3145, 3154, 3199, 3232, 3421, 3501, 3590
Zero-point energy: 967 kJ/mol
Entropy at 298.15 K (vibrations below 60 cm^-1 counted as 60): 582.1 J/(mol K)
Rotational constants (GHz): 0.596, 0.330, 0.314

42
C=CCC(C)(C)[C@@H](CC)[C@@]1(C(F)F)ONC[C@@H]1N C13H24F2N2O
H -1.679 0.064 -2.887
C 1.411 0.013 -2.546
C 0.609 -0.715 -1.472
C 0.335 0.129 -0.205
H -1.276 1.746 1.645
H -3.727 -0.326 -1.956
F -0.174 2.893 0.458
H 1.061 0.946 -0.215
H 4.256 -0.454 -0.569
C 0.339 0.094 2.388
H 0.732 1.110 2.367
C -0.119 -2.007 1.184
H 0.800 -0.423 3.231
H -0.329 -1.083 -1.896
H 0.003 -2.614 0.287
H -3.533 0.786 1.079
C 2.155 -1.019 1.115
H -1.979 -1.086 -0.500
C -2.296 -0.063 -0.306
H 0.894 0.905 -2.888
C -1.041 0.841 -0.352
N -2.110 0.887 -2.470
H -3.603 -0.839 1.051
C -3.100 0.443 -1.507
H 1.590 -0.638 -3.402
H -0.733 0.127 2.578
H 2.938 0.929 1.818
H 2.409 -1.701 0.303
H -3.718 1.291 -1.215
C 4.073 0.294 0.192
H 2.332 -1.570 2.044
C 0.641 -0.680 1.099
O -1.068 1.457 -1.659
C -1.204 2.025 0.603
H 1.154 -1.616 -1.196
H 0.265 -2.587 2.026
H -1.180 -1.843 1.362
N -2.972 -0.052 0.985
F -2.346 2.706 0.292
H 4.729 1.153 0.211
H 2.379 0.318 -2.148
C 3.081 0.156 1.070

C=CCC(C)(C)[C@@]1(C(C)=O)CS[C@@H](N)N(B(O)OB(O)O)C1, C12H24B2N2O5S

Frequencies (harmonic, cm-1): 25, 37, 47, 52, 63, 79, 84, 106, 120, 131, 136, 144, 163, 174, 198, 209, 222, 224, 264, 270, 292, 298, 311, 348, 358, 362, 365, 388, 396, 402, 436, 443, 450, 479, 480, 506, 535, 570, 581, 595, 620, 637, 658, 681, 685, 718, 723, 737, 760, 776, 785, 828, 835, 889, 890, 909, 940, 955, 965, 975, 988, 997, 1010, 1021, 1033, 1047, 1074, 1079, 1084, 1097, 1135, 1157, 1167, 1181, 1196, 1201, 1214, 1226, 1250, 1259, 1301, 1310, 1319, 1324, 1330, 1351, 1378, 1392, 1398, 1409, 1428, 1436, 1450, 1454, 1457, 1465, 1473, 1478, 1489, 1495, 1498, 1501, 1513, 1520, 1526, 1658, 1690, 1733, 3035, 3041, 3045, 3049, 3066, 3075, 3101, 3109, 3116, 3119, 3121, 3129, 3130, 3136, 3140, 3146, 3155, 3173, 3234, 3508, 3604, 3753, 3778, 3890
Zero-point energy: 1006 kJ/mol
Entropy at 298.15 K (vibrations below 60 cm^-1 counted as 60): 684.4 J/(mol K)
Rotational constants (GHz): 0.457, 0.160, 0.140

46
C=CCC(C)(C)[C@@]1(C(C)=O)CS[C@@H](N)N(B(O)OB(O)O)C1 C12H24B2N2O5S
H 0.398 -0.095 3.474
C -0.149 -1.551 0.761
H -4.983 -0.453 -3.393
H -1.738 1.634 -1.533
O -0.032 1.921 1.632
C -2.358 -0.978 -1.158
C -2.052 0.059 -0.051
C -0.553 -0.093 0.426
S 0.625 -2.435 -0.615
B 5.214 0.852 0.717
C -0.585 0.146 3.064
C 2.087 -1.336 -0.889
H 0.560 -1.567 1.586
H -2.917 -1.138 1.571
H 2.932 -1.721 -0.328
C -3.028 -0.155 1.111
H 1.672 2.283 0.801
H -3.338 1.611 -0.817
H -1.971 2.231 0.114
C 0.425 0.447 -0.635
H -2.236 -1.983 -0.749
H -1.632 -0.883 -1.965
O 4.075 0.269 0.214
H -1.004 -2.155 1.064
H 1.634 -1.340 -2.883
N 2.451 -1.341 -2.285
N 1.777 -0.018 -0.386
H 7.086 0.570 1.047
C -2.280 1.470 -0.602
H 0.405 1.532 -0.641
O 5.264 2.110 1.234
O 2.596 2.062 0.639
H -1.038 0.894 3.709
B 2.811 0.793 0.156
H 2.999 -2.160 -2.509
H -3.169 -0.242 -3.676
C -0.372 0.754 1.698
O 6.343 0.090 0.682
H -4.052 -0.074 0.749
C -3.734 -0.869 -1.746
H -4.572 -1.131 -1.110
H -1.183 -0.759 3.053
H 0.108 0.119 -1.624
H -2.907 0.605 1.883
C -3.976 -0.501 -3.003
H 4.394 2.525 1.211

C=CCC(C)(C)[C@@]12CC[C@@](/C=N/O)([Si](C)(C)C)[C@@H]1C2, C16H29NOSi

Frequencies (harmonic, cm-1): 36, 38, 58, 68, 84, 91, 109, 132, 157, 161, 167, 180, 184, 187, 203, 207, 218, 233, 244, 261, 278, 281, 301, 303, 312, 350, 374, 383, 391, 404, 414, 426, 461, 467, 511, 563, 627, 645, 673, 681, 690, 697, 703, 727, 767, 772, 828, 845, 860, 865, 866, 891, 900, 917, 933, 934, 945, 953, 967, 972, 982, 985, 997, 1016, 1022, 1038, 1045, 1058, 1088, 1113, 1120, 1176, 1182, 1194, 1212, 1234, 1243, 1254, 1283, 1285, 1288, 1294, 1300, 1319, 1324, 1339, 1344, 1348, 1399, 1408, 1418, 1430, 1457, 1458, 1462, 1462, 1468, 1472, 1479, 1483, 1489, 1498, 1498, 1506, 1510, 1520, 1527, 1680, 1691, 3015, 3024, 3025, 3025, 3030, 3034, 3037, 3046, 3061, 3071, 3090, 3094, 3097, 3102, 3103, 3104, 3108, 3111, 3111, 3113, 3126, 3138, 3138, 3141, 3152, 3182, 3231, 3236, 3844
Zero-point energy: 1100 kJ/mol
Entropy at 298.15 K (vibrations below 60 cm^-1 counted as 60): 658.6 J/(mol K)
Rotational constants (GHz): 0.545, 0.227, 0.194

48
C=CCC(C)(C)[C@@]12CC[C@@](/C=N/O)([Si](C)(C)C)[C@@H]1C2 C16H29NOSi
C -4.469 -0.978 -2.577
H 3.214 0.331 3.541
H -2.466 1.140 0.312
H 2.531 -0.565 -1.196
C 3.402 -0.328 2.692
H -1.212 2.233 -1.611
H -1.415 -1.950 -2.565
H 0.902 0.875 -2.207
H 0.653 -0.266 3.767
C -1.967 -1.006 -2.590
C 0.580 -0.036 1.540
C -1.773 0.372 0.617
H 0.435 -1.908 -0.743
O -0.107 1.764 4.621
H 2.844 -1.903 -0.086
N -0.053 1.576 3.223
H -4.498 -0.629 -3.602
C 3.018 -0.840 -0.262
C 2.752 2.011 0.832
H -2.098 -0.743 -3.643
H -2.123 -0.240 1.438
H -0.474 2.648 4.692
H -5.414 -1.139 -2.080
H -2.790 1.447 -1.768
H 3.823 2.221 0.811
C -1.096 0.081 -1.921
C -0.308 0.713 0.557
H -1.142 -2.412 -0.152
H -1.777 1.683 -3.186
C 0.384 0.409 2.954
H 0.949 -2.225 1.570
H 3.146 -1.345 2.994
Si 2.441 0.204 1.177
H 4.473 -0.307 2.484
C 0.143 -1.517 1.369
C 0.255 0.109 -2.637
H 4.093 -0.700 -0.393
H 2.335 2.314 -0.130
H -0.655 -1.746 2.077
H -3.322 -1.545 -0.930
C -0.379 -1.635 -0.070
C -3.310 -1.202 -1.959
H 0.114 0.340 -3.694
H 2.299 2.634 1.606
H -0.044 1.722 0.270
C -0.901 -0.253 -0.441
H 0.768 -0.850 -2.576
C -1.761 1.442 -2.122

C=CCC(C)(C)[C@@H]1CC[C@@](S)([P@@](C)CCO)CN1, C14H28NOPS

Frequencies (harmonic, cm-1): 28, 41, 46, 73, 80, 85, 98, 127, 165, 176, 183, 193, 204, 219, 227, 237, 256, 268, 275, 298, 306, 327, 338, 343, 355, 380, 380, 387, 423, 432, 470, 478, 498, 521, 546, 603, 659, 680, 713, 764, 786, 796, 807, 840, 870, 891, 901, 916, 925, 936, 952, 954, 958, 965, 979, 999, 1005, 1011, 1021, 1029, 1073, 1081, 1083, 1103, 1129, 1155, 1165, 1176, 1200, 1215, 1220, 1224, 1248, 1280, 1295, 1304, 1308, 1321, 1324, 1339, 1353, 1355, 1374, 1383, 1397, 1401, 1413, 1413, 1421, 1450, 1459, 1474, 1476, 1477, 1484, 1486, 1492, 1495, 1496, 1501, 1512, 1520, 1526, 1690, 2661, 2912, 2951, 3016, 3017, 3026, 3030, 3034, 3034, 3035, 3057, 3074, 3083, 3091, 3098, 3099, 3102, 3104, 3104, 3111, 3121, 3124, 3134, 3137, 3149, 3232, 3540, 3817
Zero-point energy: 1062 kJ/mol
Entropy at 298.15 K (vibrations below 60 cm^-1 counted as 60): 635.5 J/(mol K)
Rotational constants (GHz): 0.699, 0.166, 0.153

46
C=CCC(C)(C)[C@@H]1CC[C@@](S)([P@@](C)CCO)CN1 C14H28NOPS
H 5.749 -2.123 1.478
P 3.252 -0.187 -0.538
C -3.669 0.929 -0.599
H 5.450 -2.268 -0.255
H 0.196 -2.581 -0.826
C 3.299 1.450 0.300
C -3.380 2.308 -0.091
H -3.537 2.489 0.967
C -2.899 -0.210 0.103
H 6.033 -0.137 -0.461
H 1.076 0.512 -2.361
H -1.025 -0.707 -1.940
H -4.337 -1.720 -0.452
C 5.350 -1.605 0.608
C 1.429 -0.595 -0.539
H -2.786 4.300 -0.449
O 6.160 -0.448 0.438
C -2.965 3.316 -0.858
H 0.935 0.270 1.354
H -2.970 0.561 2.149
H -1.319 1.031 -1.883
C -1.382 0.061 0.041
C 0.675 0.467 -1.348
C -3.272 -1.523 -0.585
N -0.636 -1.008 0.712
H 2.961 2.235 -0.374
C 0.783 -0.692 0.842
H -2.712 -2.356 -0.162
H -1.209 1.022 0.557
H 1.256 -1.474 1.433
H 3.743 -0.780 1.792
H 2.714 1.484 1.219
H -1.015 -1.162 1.636
C 3.882 -1.266 0.824
H 0.849 1.441 -0.879
H -3.478 0.896 -1.673
H 4.342 1.641 0.552
H -2.803 3.183 -1.920
H 3.303 -2.193 0.813
H -4.735 0.717 -0.467
S 1.370 -2.227 -1.371
H -3.073 -1.486 -1.655
C -0.827 0.203 -1.373
H -4.433 -0.283 1.630
C -3.344 -0.284 1.568
H -3.002 -1.203 2.044